Geometry (computed, gas phase, Å, at the energy minimum)

CC(C)CNC(=O)[C@@H](N)CC(=O)O, C8H16N2O3:

29
CC(C)CNC(=O)[C@@H](N)CC(=O)O
C 1.0730 1.9083 0.2727
H -0.5955 1.7430 1.6280
C -1.6284 -1.7367 -0.1851
C -0.4223 1.7868 0.5540
H -0.6413 -1.7965 -1.9746
C -1.0030 -0.5784 0.5984
O -0.5572 -0.7452 1.7359
H -2.2367 -2.0421 -2.1082
C 0.4229 -3.1930 -0.0365
C 1.3465 2.0195 -1.2209
H -1.5640 -3.8842 -0.2310
O 1.2572 -2.5626 0.8005
H -1.3191 0.5727 -0.9906
H -1.2126 -3.1767 1.3608
H 1.1519 4.0307 0.6835
H 2.7014 3.2101 0.8520
H 1.5485 1.0008 0.6538
C -1.0520 -3.0787 0.2888
N -1.0155 0.5990 -0.0293
C 1.6305 3.1097 1.0228
H 1.4657 3.0184 2.0962
H 0.9708 1.1535 -1.7658
H 0.8719 2.9141 -1.6306
H 2.4159 2.0911 -1.4143
O 0.8352 -3.7766 -1.0055
H -2.6869 -1.7232 0.0845
H -0.9469 2.6569 0.1554
H 0.7327 -2.0281 1.4259
N -1.5426 -1.4927 -1.6208

Rotational constants (GHz): 1.250, 0.443, 0.421

O=C(/C=C/[N+](=O)[O-])CC(F)(F)F, C5H4F3NO3:

16
O=C(/C=C/[N+](=O)[O-])CC(F)(F)F
F -0.0245 -1.7452 -1.5352
O 3.3432 2.1031 1.5041
H -2.7130 -0.6251 -0.0557
O 2.9187 1.6791 -0.5863
C -1.7244 -0.4882 -0.4837
O -1.2067 0.2696 1.7083
N 2.6295 1.6916 0.5998
C -1.2147 -1.8380 -0.9264
C 1.3278 1.1796 1.0098
F -1.0680 -2.6691 0.1061
H -1.7879 0.1419 -1.3706
F -2.0604 -2.4031 -1.7883
C -0.8354 0.1576 0.5627
H 0.7775 0.6170 -0.9267
H 1.1461 1.2625 2.0684
C 0.4922 0.6668 0.1137

Rotational constants (GHz): 1.924, 0.427, 0.382

CSc1ccnc(N(C)C)c1, C8H12N2S:

23
CSc1ccnc(N(C)C)c1
C -1.0919 -1.5623 3.0070
C 0.6877 2.2150 -2.0622
C 0.8167 -1.7861 -1.7624
H -1.4317 -2.1174 3.8779
H -1.3314 2.1523 0.1731
H -0.4225 0.1127 1.2696
C -0.2539 2.3505 0.2077
N 0.4829 1.5834 -0.7715
H 0.1035 2.1451 1.2159
C 0.4110 0.2101 -0.7276
H 1.4834 1.7084 -2.5950
C 0.3912 -2.5303 -0.6818
H 0.4043 -3.6100 -0.7099
C -0.0688 -0.4513 0.4243
H 1.1679 -2.2876 -2.6557
H -1.9063 -0.9405 2.6422
H -0.2408 -0.9465 3.2890
H -0.0928 3.4063 0.0104
S -0.6226 -2.8014 1.7963
N 0.8307 -0.4501 -1.8117
H -0.2123 2.1822 -2.6851
H 0.9658 3.2528 -1.8949
C -0.0700 -1.8352 0.4443

Rotational constants (GHz): 1.704, 0.626, 0.463

Nc1ccc(CS[C@@H]2CCCC[C@@H]2O)cc1, C13H19NOS:

35
Nc1ccc(CS[C@@H]2CCCC[C@@H]2O)cc1
H 2.7937 1.8779 1.0204
H -1.1985 2.1381 0.8403
H 1.3744 -2.7416 -1.5705
H -0.1241 -2.7562 -3.5199
C 0.3274 -2.4987 -1.4419
H 0.4201 0.4094 -0.2136
C 1.2938 3.0347 -0.0006
C 0.4932 3.4146 1.2395
C 2.0609 1.7345 0.2232
H 1.9896 3.8314 -0.2660
H 2.6067 1.4453 -0.6754
H 0.6138 2.9090 -0.8488
H -1.0001 2.5385 2.5438
H -0.4606 0.1864 2.0273
C 1.1044 0.6112 0.6153
H 0.2069 -1.9983 1.9339
H 1.7206 0.3918 2.9883
C -1.4932 -1.8410 -0.0414
C -0.4580 2.2901 1.6309
O 1.0974 1.1284 2.9967
C -0.5137 -2.5022 -2.5424
H -3.3880 -1.5730 -1.0155
H -2.4044 -2.7021 -4.2877
H 1.3185 -3.0843 1.1122
C 0.7712 -2.1465 1.0142
C -1.8660 -2.1726 -2.4051
H -1.8879 -1.5813 0.9331
C -0.1476 -2.1714 -0.1708
C -2.3463 -1.8394 -1.1399
N -2.6980 -2.1143 -3.5253
H -0.0700 4.3314 1.0619
S 2.0846 -0.8912 0.8872
H 1.1766 3.6073 2.0682
C 0.2778 0.9774 1.8503
H -3.6752 -2.2434 -3.3218

Rotational constants (GHz): 0.775, 0.279, 0.250